Bonds broken and formed, computed (isolated molecules, 298.15 K, bond dissociation enthalpies in kJ/mol, from a machine-learned potential, ±2 kJ/mol)

C=Cc1cc(C(=O)O)ccn1 + hydrogen fluoride (F) → C=Cc1cc(F)ccn1 + formic acid (O=CO): ΔH 68.4 kJ/mol
  broken: C-C in C=Cc1cc(C(=O)O)ccn1 438.1, F-H in hydrogen fluoride (F) 570.3
  formed: C-F in C=Cc1cc(F)ccn1 528.4, C-H in formic acid (O=CO) 411.6

CCCCC1CC1 + ammonia (N) → NCCCC1CC1 + methane (C): ΔH 27.6 kJ/mol
  broken: C-C in CCCCC1CC1 373.8, N-H in ammonia (N) 448.6
  formed: C-N in NCCCC1CC1 356.8, C-H in methane (C) 438.0